Bond strengths (computed, gas phase, 298.15 K, from a machine-learned potential, ±3 kJ/mol)

**COc1nccn1C(=O)NC1CNCCc2ccccc21**

{"bond": "C-H", "radicals_formed": "COc1nc[c]n1C(=O)NC1CNCCc2ccccc21 + [H]", "bond_dissociation_enthalpy_kj_per_mol": 496.4}
{"bond": "C-H", "radicals_formed": "COc1n[c]cn1C(=O)NC1CNCCc2ccccc21 + [H]", "bond_dissociation_enthalpy_kj_per_mol": 495.3}
{"bond": "C-H", "radicals_formed": "COc1nccn1C(=O)NC1CNCCc2cc[c]cc21 + [H]", "bond_dissociation_enthalpy_kj_per_mol": 472.1}
{"bond": "C-H", "radicals_formed": "COc1nccn1C(=O)NC1CNCCc2c[c]ccc21 + [H]", "bond_dissociation_enthalpy_kj_per_mol": 466.8}
{"bond": "C-O", "radicals_formed": "C[O] + O=C(NC1CNCCc2ccccc21)n1[c]ncc1", "bond_dissociation_enthalpy_kj_per_mol": 464.9}
{"bond": "C-H", "radicals_formed": "COc1nccn1C(=O)NC1CNCCc2[c]cccc21 + [H]", "bond_dissociation_enthalpy_kj_per_mol": 464.9}
{"bond": "C-H", "radicals_formed": "COc1nccn1C(=O)NC1CNCCc2ccc[c]c21 + [H]", "bond_dissociation_enthalpy_kj_per_mol": 461.2}
{"bond": "N-H", "radicals_formed": "COc1nccn1C(=O)[N]C1CNCCc2ccccc21 + [H]", "bond_dissociation_enthalpy_kj_per_mol": 449.4}
{"bond": "C-N", "radicals_formed": "COc1nccn1[C]=O + [NH]C1CNCCc2ccccc21", "bond_dissociation_enthalpy_kj_per_mol": 425.2}
{"bond": "C-H", "radicals_formed": "[CH2]Oc1nccn1C(=O)NC1CNCCc2ccccc21 + [H]", "bond_dissociation_enthalpy_kj_per_mol": 419.0}
{"bond": "N-H", "radicals_formed": "COc1nccn1C(=O)NC1C[N]CCc2ccccc21 + [H]", "bond_dissociation_enthalpy_kj_per_mol": 400.2}
{"bond": "C-H", "radicals_formed": "COc1nccn1C(=O)NC1CN[CH]Cc2ccccc21 + [H]", "bond_dissociation_enthalpy_kj_per_mol": 394.8}
{"bond": "C-H", "radicals_formed": "COc1nccn1C(=O)NC1[CH]NCCc2ccccc21 + [H]", "bond_dissociation_enthalpy_kj_per_mol": 381.2}
{"bond": "C-H", "radicals_formed": "COc1nccn1C(=O)NC1CNC[CH]c2ccccc21 + [H]", "bond_dissociation_enthalpy_kj_per_mol": 375.0}
{"bond": "C-N", "radicals_formed": "COc1nccn1C([NH])=O + [CH]1CNCCc2ccccc21", "bond_dissociation_enthalpy_kj_per_mol": 370.3}
{"bond": "C-H", "radicals_formed": "COc1nccn1C(=O)N[C]1CNCCc2ccccc21 + [H]", "bond_dissociation_enthalpy_kj_per_mol": 366.8}
{"bond": "C-N", "radicals_formed": "COC1=NC=C[N]1 + O=[C]NC1CNCCc2ccccc21", "bond_dissociation_enthalpy_kj_per_mol": 310.2}
{"bond": "C-O", "radicals_formed": "[CH3] + [O]c1nccn1C(=O)NC1CNCCc2ccccc21", "bond_dissociation_enthalpy_kj_per_mol": 206.8}

**C#CCC=Cc1cccc(C=O)c1**

{"bond": "C-H", "radicals_formed": "[C]#CCC=Cc1cccc(C=O)c1 + [H]", "bond_dissociation_enthalpy_kj_per_mol": 558.3}
{"bond": "C-C", "radicals_formed": "[CH]=CCC#C + O=Cc1c[c]ccc1", "bond_dissociation_enthalpy_kj_per_mol": 492.3}
{"bond": "C-H", "radicals_formed": "C#CCC=Cc1cc[c]c(C=O)c1 + [H]", "bond_dissociation_enthalpy_kj_per_mol": 476.2}
{"bond": "C-H", "radicals_formed": "C#CCC=Cc1c[c]cc(C=O)c1 + [H]", "bond_dissociation_enthalpy_kj_per_mol": 471.9}
{"bond": "C-H", "radicals_formed": "C#CCC=Cc1[c]c(C=O)ccc1 + [H]", "bond_dissociation_enthalpy_kj_per_mol": 471.1}
{"bond": "C-H", "radicals_formed": "C#CCC=Cc1[c]ccc(C=O)c1 + [H]", "bond_dissociation_enthalpy_kj_per_mol": 468.8}
{"bond": "C-H", "radicals_formed": "C#CC[C]=Cc1cccc(C=O)c1 + [H]", "bond_dissociation_enthalpy_kj_per_mol": 457.2}
{"bond": "C-C", "radicals_formed": "[C]#C + [CH2]C=Cc1cccc(C=O)c1", "bond_dissociation_enthalpy_kj_per_mol": 442.3}
{"bond": "C-H", "radicals_formed": "C#CCC=[C]c1cccc(C=O)c1 + [H]", "bond_dissociation_enthalpy_kj_per_mol": 438.7}
{"bond": "C-C", "radicals_formed": "C#CCC=Cc1c[c]ccc1 + [CH]=O", "bond_dissociation_enthalpy_kj_per_mol": 414.2}
{"bond": "C-H", "radicals_formed": "C#CCC=Cc1cccc([C]=O)c1 + [H]", "bond_dissociation_enthalpy_kj_per_mol": 380.1}
{"bond": "C-C", "radicals_formed": "C#C[CH2] + [CH]=Cc1cccc(C=O)c1", "bond_dissociation_enthalpy_kj_per_mol": 375.1}
{"bond": "C-H", "radicals_formed": "C#C[CH]C=Cc1cccc(C=O)c1 + [H]", "bond_dissociation_enthalpy_kj_per_mol": 315.6}